## Computed enthalpies of isomers of C6H14ClNSi (gas phase, 298.15 K, machine-learned potential, ±0.4 kcal/mol)

| isomer | ΔH relative to the lowest isomer listed (kcal/mol) |
| --- | --- |
| C[Si](C)(C)[N@@]1C[C@@H]1CCl | 0.0 |
| C[Si](C)(C)/C=N/CCCl | 5.6 |
| C[Si](C)(C)[C@@H]1N[C@H]1CCl | 13.7 |
| C[Si](C)(C)[C@@H]1C[N@@]1CCl | 17.6 |